Calculated bond lengths and angles (isolated molecules, atoms numbered as in the SMILES, hydrogens last)

CN(C)/C=C(/O)C1CC1

bond    length (Å)
C1-N2   1.455
N2-C3   1.455
N2-C4   1.422
C4=C5   1.338
C5-O6   1.369
C5-C7   1.469
C7-C8   1.509
C8-C9   1.497
C9-C7   1.509
C1-H10  1.101
C1-H11  1.089
C1-H12  1.087
C3-H13  1.089
C3-H14  1.101
C3-H15  1.087
C4-H16  1.095
O6-H17  0.960
C7-H18  1.078
C8-H19  1.079
C8-H20  1.079
C9-H21  1.079
C9-H22  1.079

angle     value (degrees)
C1-N2-C3  110.5
C1-N2-C4  110.9
C3-N2-C4  110.9
N2-C4-C5  122.5
C4-C5-O6  122.2
C4-C5-C7  124.8
O6-C5-C7  113.0
C5-C7-C8  119.4
C5-C7-C9  119.6
C8-C7-C9  59.5
C7-C8-C9  60.3
C8-C9-C7  60.3

CN(C)/C=C(/S)C1CC1

bond    length (Å)
C1-N2   1.455
N2-C3   1.452
N2-C4   1.396
C4=C5   1.348
C5-S6   1.771
C5-C7   1.481
C7-C8   1.503
C8-C9   1.501
C9-C7   1.512
C1-H10  1.098
C1-H11  1.084
C1-H12  1.089
C3-H13  1.087
C3-H14  1.088
C3-H15  1.098
C4-H16  1.086
S6-H17  1.341
C7-H18  1.083
C8-H19  1.080
C8-H20  1.079
C9-H21  1.079
C9-H22  1.080

angle     value (degrees)
C1-N2-C3  111.5
C1-N2-C4  116.8
C3-N2-C4  113.4
N2-C4-C5  127.3
C4-C5-S6  116.2
C4-C5-C7  127.1
S6-C5-C7  116.6
C5-C7-C8  120.0
C5-C7-C9  117.2
C8-C7-C9  59.7
C7-C8-C9  60.5
C8-C9-C7  59.8